## Computed conformers (isolated molecules, atoms numbered as in the SMILES, hydrogens last, ±0.4 kJ/mol)

### Sc1cccc(-c2ccco2)c1

| conformer | shape | relative energy (kJ/mol) |
| --- | --- | --- |
| 1 | H13-S1-C2-C3 -178°; C5-C6-C7-C8 0° | 0.0 |
| 2 | H13-S1-C2-C3 1°; C5-C6-C7-C8 179° | 0.6 |

### Sc1cccc(Cc2ccccc2)c1

| conformer | shape | relative energy (kJ/mol) |
| --- | --- | --- |
| 1 | H15-S1-C2-C3 174°; C5-C6-C7-C8 -116°; C6-C7-C8-C9 62° | 0.0 |
| 2 | H15-S1-C2-C3 0°; C5-C6-C7-C8 119°; C6-C7-C8-C9 -58° | 0.3 |
| 3 | H15-S1-C2-C3 2°; C5-C6-C7-C8 -65°; C6-C7-C8-C9 114° | 0.3 |
| 4 | H15-S1-C2-C3 -179°; C5-C6-C7-C8 -51°; C6-C7-C8-C9 -62° | 0.3 |
| 5 | H15-S1-C2-C3 2°; C5-C6-C7-C8 -112°; C6-C7-C8-C9 71° | 0.7 |

### [SiH3]c1cccc(-c2cccs2)c1

| conformer | shape | relative energy (kJ/mol) |
| --- | --- | --- |
| 1 | C5-C6-C7-C8 28° | 0.0 |
| 2 | C5-C6-C7-C8 -28° | 0.0 |

### [SiH3]c1cccc(C2CC2)c1

| conformer | shape | relative energy (kJ/mol) |
| --- | --- | --- |
| 1 | C5-C6-C7-C8 35° | 0.0 |
| 2 | C5-C6-C7-C8 -144° | 0.1 |
| 3 | C5-C6-C7-C8 -56° | 4.0 |